# Computed conformers of NC(=O)CC(=S)CO (isolated molecules, atoms numbered as in the SMILES, hydrogens last, from a machine-learned potential, ±0.4 kJ/mol)

conformer	shape	ΔE (kJ/mol)
1	H9-N1-C2-O3 -172°; N1-C2-C4-C5 -114°; C2-C4-C5-S6 107°; C4-C5-C7-O8 -15°; C5-C7-O8-H15 69°; hydrogen bond O8-H···O3 1.91 Å	0.00
2	H9-N1-C2-O3 -11°; N1-C2-C4-C5 -87°; C2-C4-C5-S6 88°; C4-C5-C7-O8 175°; C5-C7-O8-H15 4°	3.44
3	H9-N1-C2-O3 -167°; N1-C2-C4-C5 -89°; C2-C4-C5-S6 97°; C4-C5-C7-O8 65°; C5-C7-O8-H15 -56°; hydrogen bond O8-H···O3 1.99 Å	13.90